# Bond dissociation enthalpy by substituent (calculated, isolated molecules, 298.15 K, from a machine-learned potential, ±0.5 kcal/mol)

substituent	molecule	product	bond dissociation enthalpy (kcal/mol)
2-furyl	C=CCN(C=O)Cc1ccco1	C=CC[N]C=O + [CH2]c1ccco1	78.3
H	C=CCN(C)C=O	C=CC[N]C=O + [CH3]	93.1
tert-butyl	C=CCN(C=O)CC(C)(C)C	C=CC[N]C=O + [CH2]C(C)(C)C	94.8
propargyl	C#CCCN(C=O)CC=C	C#CC[CH2] + C=CC[N]C=O	95.7
hydroxymethyl	C=CCN(C=O)CCO	C=CC[N]C=O + [CH2]CO	95.8
difluoromethyl	C=CCN(C=O)CC(F)F	C=CC[N]C=O + [CH2]C(F)F	95.8
fluoro	C=CCN(C=O)CF	C=CC[N]C=O + [CH2]F	99.7

substituent	molecule	product	bond dissociation enthalpy (kcal/mol)
dimethylamino	CN(C)CNC(=O)C(N)C1CC1	CN(C)CN[C]=O + N[CH]C1CC1	80.0
aminomethyl	NCCNC(=O)C(N)C1CC1	NCCN[C]=O + N[CH]C1CC1	80.8
phenyl	NC(C(=O)NCc1ccccc1)C1CC1	N[CH]C1CC1 + O=[C]NCc1ccccc1	81.1
cyclopropyl	NC(C(=O)NCC1CC1)C1CC1	N[CH]C1CC1 + O=[C]NCC1CC1	81.3
H	CNC(=O)C(N)C1CC1	CN[C]=O + N[CH]C1CC1	82.1
vinyl	C=CCNC(=O)C(N)C1CC1	C=CCN[C]=O + N[CH]C1CC1	82.1
methyl	CCNC(=O)C(N)C1CC1	CCN[C]=O + N[CH]C1CC1	82.1
isopropyl	CC(C)CNC(=O)C(N)C1CC1	CC(C)CN[C]=O + N[CH]C1CC1	82.2
acetyl	CC(=O)CNC(=O)C(N)C1CC1	CC(=O)CN[C]=O + N[CH]C1CC1	82.2
amino	NCNC(=O)C(N)C1CC1	NCN[C]=O + N[CH]C1CC1	82.3
allyl	C=CCCNC(=O)C(N)C1CC1	C=CCCN[C]=O + N[CH]C1CC1	82.3
ethyl	CCCNC(=O)C(N)C1CC1	CCCN[C]=O + N[CH]C1CC1	82.3
methoxycarbonyl	COC(=O)CNC(=O)C(N)C1CC1	COC(=O)CN[C]=O + N[CH]C1CC1	82.3
methoxy	COCNC(=O)C(N)C1CC1	COCN[C]=O + N[CH]C1CC1	82.4
methylthio	CSCNC(=O)C(N)C1CC1	CSCN[C]=O + N[CH]C1CC1	82.5
ethynyl	C#CCNC(=O)C(N)C1CC1	C#CCN[C]=O + N[CH]C1CC1	82.5
acetoxy	CC(=O)OCNC(=O)C(N)C1CC1	CC(=O)OCN[C]=O + N[CH]C1CC1	82.6
tert-butyl	CC(C)(C)CNC(=O)C(N)C1CC1	CC(C)(C)CN[C]=O + N[CH]C1CC1	82.6
formyl	NC(C(=O)NCC=O)C1CC1	N[CH]C1CC1 + O=[C]NCC=O	82.6
phenoxy	NC(C(=O)NCOc1ccccc1)C1CC1	N[CH]C1CC1 + O=[C]NCOc1ccccc1	82.6
carboxy	NC(C(=O)NCC(=O)O)C1CC1	N[CH]C1CC1 + O=[C]NCC(=O)O	82.6
benzyl	NC(C(=O)NCCc1ccccc1)C1CC1	N[CH]C1CC1 + O=[C]NCCc1ccccc1	82.9
acetamido	CC(=O)NCNC(=O)C(N)C1CC1	CC(=O)NCN[C]=O + N[CH]C1CC1	83.0
fluoro	NC(C(=O)NCF)C1CC1	N[CH]C1CC1 + O=[C]NCF	83.2
hydroxy	NC(C(=O)NCO)C1CC1	N[CH]C1CC1 + O=[C]NCO	83.6
hydroxymethyl	NC(C(=O)NCCO)C1CC1	N[CH]C1CC1 + O=[C]NCCO	83.7
mercapto	NC(C(=O)NCS)C1CC1	N[CH]C1CC1 + O=[C]NCS	83.7
methylsulfonyl	CS(=O)(=O)CNC(=O)C(N)C1CC1	CS(=O)(=O)CN[C]=O + N[CH]C1CC1	83.9
chloro	NC(C(=O)NCCl)C1CC1	N[CH]C1CC1 + O=[C]NCCl	84.0
trifluoromethyl	NC(C(=O)NCC(F)(F)F)C1CC1	N[CH]C1CC1 + O=[C]NCC(F)(F)F	84.1
carbamoyl	NC(=O)CNC(=O)C(N)C1CC1	NC(=O)CN[C]=O + N[CH]C1CC1	84.2
bromo	NC(C(=O)NCBr)C1CC1	N[CH]C1CC1 + O=[C]NCBr	84.4
cyano	N#CCNC(=O)C(N)C1CC1	N#CCN[C]=O + N[CH]C1CC1	84.5
nitro	NC(C(=O)NC[N+](=O)[O-])C1CC1	N[CH]C1CC1 + O=[C]NC[N+](=O)[O-]	84.7

substituent	molecule	product	bond dissociation enthalpy (kcal/mol)
nitro	O=[N+]([O-])Cc1cccc([N+](=O)[O-])c1	[CH2][N+](=O)[O-] + O=[N+]([O-])c1c[c]ccc1	101.7
peroxycarboxy	O=C(OO)c1cccc(C[N+](=O)[O-])c1	O=C(OO)c1c[c]ccc1 + [CH2][N+](=O)[O-]	102.0
nitrooxy	O=[N+]([O-])Cc1cccc(O[N+](=O)[O-])c1	[CH2][N+](=O)[O-] + O=[N+]([O-])Oc1c[c]ccc1	102.0
azido	[N-]=[N+]=Nc1cccc(C[N+](=O)[O-])c1	[N-]=[N+]=Nc1c[c]ccc1 + [CH2][N+](=O)[O-]	102.1
H	O=[N+]([O-])Cc1ccccc1	[CH2][N+](=O)[O-] + [c]1ccccc1	102.5
propargyl	C#CCc1cccc(C[N+](=O)[O-])c1	C#CCc1c[c]ccc1 + [CH2][N+](=O)[O-]	102.5
dimethoxyphosphoryloxy	COP(=O)(OC)Oc1cccc(C[N+](=O)[O-])c1	COP(=O)(OC)Oc1c[c]ccc1 + [CH2][N+](=O)[O-]	102.6
4-chlorophenyl	O=[N+]([O-])Cc1cccc(-c2ccc(Cl)cc2)c1	[CH2][N+](=O)[O-] + Clc1ccc(-c2c[c]ccc2)cc1	102.6
methylsulfonyloxy	CS(=O)(=O)Oc1cccc(C[N+](=O)[O-])c1	CS(=O)(=O)Oc1c[c]ccc1 + [CH2][N+](=O)[O-]	102.8
carboxymethyl	O=C(O)Cc1cccc(C[N+](=O)[O-])c1	O=C(O)Cc1c[c]ccc1 + [CH2][N+](=O)[O-]	102.8
amino	Nc1cccc(C[N+](=O)[O-])c1	Nc1c[c]ccc1 + [CH2][N+](=O)[O-]	102.8